# Vibrations, calculated (gas phase, harmonic)

## C=C[C@@H](O)c1ccc(N)cc1, C9H11NO

Harmonic vibrations (cm^-1): 33, 78, 102, 204, 213, 272, 284, 301, 324, 394, 407, 422, 510, 554, 601, 630, 650, 674, 748, 821, 831, 846, 866, 940, 948, 959, 978, 1005, 1020, 1034, 1092, 1142, 1154, 1195, 1226, 1243, 1301, 1310, 1320, 1355, 1373, 1397, 1455, 1475, 1557, 1635, 1657, 1674, 1694, 2985, 3156, 3166, 3169, 3170, 3182, 3191, 3256, 3568, 3670, 3843
Zero-point energy: 114.7 kcal/mol
Entropy at 298.15 K (vibrations below 60 cm^-1 counted as 60): 420.7 J/(mol K)
Rotational constants (GHz): 2.855, 0.591, 0.553

## CCOc1nc(CNC(=O)OC)c2[nH]nnc2c1C, C11H15N5O3

Harmonic vibrations (cm^-1): 26, 40, 56, 88, 93, 101, 106, 119, 149, 152, 170, 174, 206, 243, 255, 257, 270, 310, 325, 365, 366, 412, 471, 506, 516, 536, 604, 625, 671, 692, 707, 712, 743, 765, 799, 808, 821, 865, 916, 962, 1012, 1028, 1036, 1060, 1070, 1078, 1084, 1135, 1155, 1170, 1188, 1189, 1194, 1229, 1245, 1274, 1301, 1302, 1322, 1359, 1363, 1388, 1395, 1414, 1423, 1440, 1445, 1474, 1476, 1492, 1494, 1496, 1499, 1507, 1511, 1523, 1536, 1574, 1653, 1665, 1757, 3046, 3050, 3051, 3069, 3076, 3092, 3110, 3131, 3138, 3140, 3148, 3154, 3183, 3529, 3657
Zero-point energy: 170.9 kcal/mol
Entropy at 298.15 K (vibrations below 60 cm^-1 counted as 60): 582.8 J/(mol K)
Rotational constants (GHz): 0.615, 0.223, 0.174